**Bond strengths (calculated, gas phase, 298.15 K, ±2 kJ/mol)**

Cc1ccc(C(C)C#N)cc1

bond  radicals formed                               bond dissociation enthalpy (kJ/mol)
C-H   Cc1[c]cc(C(C)C#N)cc1 + hydrogen atom ([H])    472
C-H   Cc1c[c]c(C(C)C#N)cc1 + hydrogen atom ([H])    471
C-C   C[CH]c1ccc(C)cc1 + [C]#N                      448
C-C   methyl radical ([CH3]) + CC(C#N)c1cc[c]cc1    434
C-H   [CH2]C(C#N)c1ccc(C)cc1 + hydrogen atom ([H])  433
C-C   Cc1cc[c]cc1 + C[CH]C#N                        393
C-H   [CH2]c1ccc(C(C)C#N)cc1 + hydrogen atom ([H])  375
C-H   C[C](C#N)c1ccc(C)cc1 + hydrogen atom ([H])    336
C-C   Cc1ccc([CH]C#N)cc1 + methyl radical ([CH3])   298

Cc1ccc(CC(C#N)C(C)(C)C)cc1

bond  radicals formed                                       bond dissociation enthalpy (kJ/mol)
C-C   Cc1ccc(C[CH]C(C)(C)C)cc1 + [C]#N                      506
C-H   Cc1[c]cc(CC(C#N)C(C)(C)C)cc1 + hydrogen atom ([H])    471
C-H   Cc1c[c]c(CC(C#N)C(C)(C)C)cc1 + hydrogen atom ([H])    470
C-C   Cc1cc[c]cc1 + [CH2]C(C#N)C(C)(C)C                     434
C-C   methyl radical ([CH3]) + CC(C)(C)C(C#N)Cc1cc[c]cc1    433
C-H   [CH2]C(C)(C)C(C#N)Cc1ccc(C)cc1 + hydrogen atom ([H])  428
C-H   Cc1ccc(C[C](C#N)C(C)(C)C)cc1 + hydrogen atom ([H])    378
C-H   [CH2]c1ccc(CC(C#N)C(C)(C)C)cc1 + hydrogen atom ([H])  374
C-H   Cc1ccc([CH]C(C#N)C(C)(C)C)cc1 + hydrogen atom ([H])   372
C-C   C[C](C)C(C#N)Cc1ccc(C)cc1 + methyl radical ([CH3])    363
C-C   Cc1ccc(C[CH]C#N)cc1 + tert-butyl radical (C[C](C)C)   332
C-C   [CH2]c1ccc(C)cc1 + CC(C)(C)[CH]C#N                    290

Cc1ccc(CC(C#N)CO)cc1

bond  radicals formed                                    bond dissociation enthalpy (kJ/mol)
C-C   Cc1ccc(C[CH]CO)cc1 + [C]#N                         505
C-H   Cc1[c]cc(CC(C#N)CO)cc1 + hydrogen atom ([H])       471
C-H   Cc1c[c]c(CC(C#N)CO)cc1 + hydrogen atom ([H])       470
O-H   Cc1ccc(CC(C#N)C[O])cc1 + hydrogen atom ([H])       444
C-C   Cc1cc[c]cc1 + [CH2]C(C#N)CO                        439
C-C   methyl radical ([CH3]) + N#CC(CO)Cc1cc[c]cc1       433
C-H   Cc1ccc(CC(C#N)[CH]O)cc1 + hydrogen atom ([H])      405
C-O   [CH2]C(C#N)Cc1ccc(C)cc1 + hydroxyl radical ([OH])  404
C-H   Cc1ccc(C[C](C#N)CO)cc1 + hydrogen atom ([H])       385
C-H   [CH2]c1ccc(CC(C#N)CO)cc1 + hydrogen atom ([H])     377
C-H   Cc1ccc([CH]C(C#N)CO)cc1 + hydrogen atom ([H])      374
C-C   Cc1ccc(C[CH]C#N)cc1 + [CH2]O                       336
C-C   [CH2]c1ccc(C)cc1 + N#C[CH]CO                       303

Cc1ccc(CC(C#N)c2ccc(F)cc2)cc1

bond  radicals formed                                          bond dissociation enthalpy (kJ/mol)
C-F   Cc1ccc(CC(C#N)c2cc[c]cc2)cc1 + fluorine atom ([F])       530
C-H   Cc1ccc(CC(C#N)c2c[c]c(F)cc2)cc1 + hydrogen atom ([H])    483
C-H   Cc1ccc(CC(C#N)c2[c]cc(F)cc2)cc1 + hydrogen atom ([H])    475
C-H   Cc1[c]cc(CC(C#N)c2ccc(F)cc2)cc1 + hydrogen atom ([H])    471
C-H   Cc1c[c]c(CC(C#N)c2ccc(F)cc2)cc1 + hydrogen atom ([H])    470
C-C   Cc1ccc(C[CH]c2ccc(F)cc2)cc1 + [C]#N                      455
C-C   Cc1cc[c]cc1 + [CH2]C(C#N)c1ccc(F)cc1                     445
C-C   methyl radical ([CH3]) + N#CC(Cc1cc[c]cc1)c1ccc(F)cc1    433
C-C   Cc1ccc(C[CH]C#N)cc1 + Fc1cc[c]cc1                        402
C-H   Cc1ccc([CH]C(C#N)c2ccc(F)cc2)cc1 + hydrogen atom ([H])   379
C-H   [CH2]c1ccc(CC(C#N)c2ccc(F)cc2)cc1 + hydrogen atom ([H])  375
C-H   Cc1ccc(C[C](C#N)c2ccc(F)cc2)cc1 + hydrogen atom ([H])    344
C-C   [CH2]c1ccc(C)cc1 + N#C[CH]c1ccc(F)cc1                    253

N#CC(Br)C[N+](=O)[O-]

bond  radicals formed                                 bond dissociation enthalpy (kJ/mol)
C-C   [C]#N + O=[N+]([O-])C[CH]Br                     464
C-H   N#CC(Br)[CH][N+](=O)[O-] + hydrogen atom ([H])  409
C-H   N#C[C](Br)C[N+](=O)[O-] + hydrogen atom ([H])   379
C-C   N#C[CH]Br + [CH2][N+](=O)[O-]                   325
C-Br  N#C[CH]C[N+](=O)[O-] + bromine atom ([Br])      241
C-N   [CH2]C(Br)C#N + O=[N+][O-]                      232

N#CC(Br)Cc1ccc(N)cc1

bond  radicals formed                                bond dissociation enthalpy (kJ/mol)
C-C   [C]#N + Nc1ccc(C[CH]Br)cc1                     482
C-H   N#CC(Br)Cc1c[c]c(N)cc1 + hydrogen atom ([H])   475
C-H   N#CC(Br)Cc1[c]cc(N)cc1 + hydrogen atom ([H])   470
C-N   N#CC(Br)Cc1cc[c]cc1 + amino radical ([NH2])    439
C-C   [CH2]C(Br)C#N + Nc1cc[c]cc1                    435
N-H   N#CC(Br)Cc1ccc([NH])cc1 + hydrogen atom ([H])  384
C-H   N#C[C](Br)Cc1ccc(N)cc1 + hydrogen atom ([H])   378
C-H   N#CC(Br)[CH]c1ccc(N)cc1 + hydrogen atom ([H])  361
C-C   N#C[CH]Br + [CH2]c1ccc(N)cc1                   295
C-Br  N#C[CH]Cc1ccc(N)cc1 + bromine atom ([Br])      249

N#CC(C#N)Cc1ccc(C(F)(F)F)cc1

bond  radicals formed                                        bond dissociation enthalpy (kJ/mol)
C-F   N#CC(C#N)Cc1ccc([C](F)F)cc1 + fluorine atom ([F])      497
C-H   N#CC(C#N)Cc1c[c]c(C(F)(F)F)cc1 + hydrogen atom ([H])   480
C-H   N#CC(C#N)Cc1[c]cc(C(F)(F)F)cc1 + hydrogen atom ([H])   475
C-C   N#CC(C#N)Cc1cc[c]cc1 + F[C](F)F                        461
C-C   [CH2]C(C#N)C#N + FC(F)(F)c1cc[c]cc1                    442
C-C   [C]#N + N#C[CH]Cc1ccc(C(F)(F)F)cc1                     440
C-H   N#CC(C#N)[CH]c1ccc(C(F)(F)F)cc1 + hydrogen atom ([H])  384
C-H   N#C[C](C#N)Cc1ccc(C(F)(F)F)cc1 + hydrogen atom ([H])   360
C-C   N#C[CH]C#N + [CH2]c1ccc(C(F)(F)F)cc1                   272

N#CC(CB(O)O)OC(F)(F)F

bond  radicals formed                                 bond dissociation enthalpy (kJ/mol)
B-O   N#CC(C[B]O)OC(F)(F)F + hydroxyl radical ([OH])  625
C-F   N#CC(CB(O)O)O[C](F)F + fluorine atom ([F])      533
O-H   N#CC(CB([O])O)OC(F)(F)F + hydrogen atom ([H])   487
C-C   [C]#N + OB(O)C[CH]OC(F)(F)F                     468
C-B   [CH2]C(C#N)OC(F)(F)F + O[B]O                    448
C-O   N#CC([O])CB(O)O + F[C](F)F                      434
C-H   N#CC([CH]B(O)O)OC(F)(F)F + hydrogen atom ([H])  411
C-H   N#C[C](CB(O)O)OC(F)(F)F + hydrogen atom ([H])   378
C-O   N#C[CH]CB(O)O + [O]C(F)(F)F                     352
C-C   N#C[CH]OC(F)(F)F + [CH2]B(O)O                   333